## Computed bond strengths (isolated molecules, 298.15 K, some bonds left out, ±0.5 kcal/mol)

### N#CC(N)(CCCO)c1ccc([N+](=O)[O-])cc1

bond	radicals formed	bond dissociation enthalpy (kcal/mol)
C-C	[C]#N + N[C](CCCO)c1ccc([N+](=O)[O-])cc1	96.4
C-N	N#C[C](CCCO)c1ccc([N+](=O)[O-])cc1 + [NH2]	68.0
C-C	N#C[C](N)c1ccc([N+](=O)[O-])cc1 + [CH2]CCO	66.5
C-C	[CH2]C(N)(C#N)c1ccc([N+](=O)[O-])cc1 + [CH2]CO	92.6
C-C	[CH2]CC(N)(C#N)c1ccc([N+](=O)[O-])cc1 + [CH2]O	86.8
C-O	[CH2]CCC(N)(C#N)c1ccc([N+](=O)[O-])cc1 + [OH]	94.8
C-C	N#C[C](N)CCCO + O=[N+]([O-])c1cc[c]cc1	86.3
N-H	N#CC([NH])(CCCO)c1ccc([N+](=O)[O-])cc1 + [H]	103.6
C-H	N#CC(N)([CH]CCO)c1ccc([N+](=O)[O-])cc1 + [H]	99.7
C-H	N#CC(N)(C[CH]CO)c1ccc([N+](=O)[O-])cc1 + [H]	98.4
C-H	N#CC(N)(CC[CH]O)c1ccc([N+](=O)[O-])cc1 + [H]	95.4
O-H	N#CC(N)(CCC[O])c1ccc([N+](=O)[O-])cc1 + [H]	105.3
C-H	N#CC(N)(CCCO)c1[c]cc([N+](=O)[O-])cc1 + [H]	113.6
C-H	N#CC(N)(CCCO)c1c[c]c([N+](=O)[O-])cc1 + [H]	115.1

### N#CC(N)(CCCl)[N+](=O)[O-]

bond	radicals formed	bond dissociation enthalpy (kcal/mol)
C-C	[C]#N + N[C](CCCl)[N+](=O)[O-]	91.9
C-N	N#C[C](CCCl)[N+](=O)[O-] + [NH2]	80.8
C-C	N#C[C](N)[N+](=O)[O-] + [CH2]CCl	70.1
C-C	[CH2]C(N)(C#N)[N+](=O)[O-] + [CH2]Cl	89.3
C-Cl	[CH2]CC(N)(C#N)[N+](=O)[O-] + [Cl]	83.3
N-H	N#CC([NH])(CCCl)[N+](=O)[O-] + [H]	106.3
C-H	N#CC(N)([CH]CCl)[N+](=O)[O-] + [H]	99.5
C-H	N#CC(N)(C[CH]Cl)[N+](=O)[O-] + [H]	96.8
C-N	N#C[C](N)CCCl + O=[N+][O-]	39.9

### N#CC(N)(CCF)C(F)F

bond	radicals formed	bond dissociation enthalpy (kcal/mol)
C-C	[C]#N + N[C](CCF)C(F)F	107.5
C-N	N#C[C](CCF)C(F)F + [NH2]	81.1
C-C	N#C[C](N)C(F)F + [CH2]CF	76.7
C-C	[CH2]C(N)(C#N)C(F)F + [CH2]F	93.9
C-F	[CH2]CC(N)(C#N)C(F)F + [F]	112.4
C-C	N#C[C](N)CCF + F[CH]F	75.4
C-F	N#CC(N)([CH]F)CCF + [F]	122.1
N-H	N#CC([NH])(CCF)C(F)F + [H]	105.2
C-H	N#CC(N)([CH]CF)C(F)F + [H]	103.1
C-H	N#CC(N)(C[CH]F)C(F)F + [H]	100.2
C-H	N#CC(N)(CCF)[C](F)F + [H]	103.7

### N#CC(N)(CCO)C1CO1

bond	radicals formed	bond dissociation enthalpy (kcal/mol)
C-C	[C]#N + N[C](CCO)C1CO1	107.9
C-N	N#C[C](CCO)C1CO1 + [NH2]	78.3
C-C	N#C[C](N)C1CO1 + [CH2]CO	73.0
C-C	[CH2]C(N)(C#N)C1CO1 + [CH2]O	89.4
C-O	[CH2]CC(N)(C#N)C1CO1 + [OH]	94.8
C-C	N#C[C](N)CCO + [CH]1CO1	79.7
N-H	N#CC([NH])(CCO)C1CO1 + [H]	103.1
C-H	N#CC(N)([CH]CO)C1CO1 + [H]	102.5
C-H	N#CC(N)(C[CH]O)C1CO1 + [H]	92.6
O-H	N#CC(N)(CC[O])C1CO1 + [H]	106.0
C-H	N#CC(N)(CCO)[C]1CO1 + [H]	104.6
C-H	N#CC(N)(CCO)C1[CH]O1 + [H]	105.7

### N#CC(N)(CCO)Cc1ccncc1

bond	radicals formed	bond dissociation enthalpy (kcal/mol)
C-C	[C]#N + N[C](CCO)Cc1ccncc1	110.7
C-N	N#C[C](CCO)Cc1ccncc1 + [NH2]	78.3
C-C	N#C[C](N)Cc1ccncc1 + [CH2]CO	75.3
C-C	[CH2]C(N)(C#N)Cc1ccncc1 + [CH2]O	88.7
C-O	[CH2]CC(N)(C#N)Cc1ccncc1 + [OH]	94.2
C-C	N#C[C](N)CCO + [CH2]c1ccncc1	62.7
C-C	[CH2]C(N)(C#N)CCO + [c]1ccncc1	104.1
N-H	N#CC([NH])(CCO)Cc1ccncc1 + [H]	103.4
C-H	N#CC(N)([CH]CO)Cc1ccncc1 + [H]	101.7
C-H	N#CC(N)(C[CH]O)Cc1ccncc1 + [H]	94.3
O-H	N#CC(N)(CC[O])Cc1ccncc1 + [H]	105.9
C-H	N#CC(N)([CH]c1ccncc1)CCO + [H]	91.9
C-H	N#CC(N)(CCO)Cc1[c]cncc1 + [H]	113.2
C-H	N#CC(N)(CCO)Cc1c[c]ncc1 + [H]	106.6

### N#CC(N)(CCc1ccccc1)c1ccncc1

bond	radicals formed	bond dissociation enthalpy (kcal/mol)
C-C	[C]#N + N[C](CCc1ccccc1)c1ccncc1	97.6
C-N	N#C[C](CCc1ccccc1)c1ccncc1 + [NH2]	68.3
C-C	N#C[C](N)c1ccncc1 + [CH2]Cc1ccccc1	67.5
C-C	[CH2]C(N)(C#N)c1ccncc1 + [CH2]c1ccccc1	80.6
C-C	[CH2]CC(N)(C#N)c1ccncc1 + [c]1ccccc1	103.1
C-C	N#C[C](N)CCc1ccccc1 + [c]1ccncc1	86.1
N-H	N#CC([NH])(CCc1ccccc1)c1ccncc1 + [H]	103.2
C-H	N#CC(N)([CH]Cc1ccccc1)c1ccncc1 + [H]	99.4
C-H	N#CC(N)(C[CH]c1ccccc1)c1ccncc1 + [H]	87.5
C-H	N#CC(N)(CCc1[c]cccc1)c1ccncc1 + [H]	112.2
C-H	N#CC(N)(CCc1c[c]ccc1)c1ccncc1 + [H]	112.8
C-H	N#CC(N)(CCc1cc[c]cc1)c1ccncc1 + [H]	113.0
C-H	N#CC(N)(CCc1ccccc1)c1[c]cncc1 + [H]	114.0
C-H	N#CC(N)(CCc1ccccc1)c1c[c]ncc1 + [H]	107.7

### N#CC(N)(CCl)C(F)F

bond	radicals formed	bond dissociation enthalpy (kcal/mol)
C-C	[C]#N + N[C](CCl)C(F)F	104.2
C-N	N#C[C](CCl)C(F)F + [NH2]	81.1
C-C	N#C[C](N)C(F)F + [CH2]Cl	72.1
C-Cl	[CH2]C(N)(C#N)C(F)F + [Cl]	83.9
C-C	N#C[C](N)CCl + F[CH]F	74.0
C-F	N#CC(N)([CH]F)CCl + [F]	120.3
N-H	N#CC([NH])(CCl)C(F)F + [H]	106.2
C-H	N#CC(N)([CH]Cl)C(F)F + [H]	99.7
C-H	N#CC(N)(CCl)[C](F)F + [H]	103.5

### N#CC(N)(CCl)CC1CC1

bond	radicals formed	bond dissociation enthalpy (kcal/mol)
C-C	[C]#N + N[C](CCl)CC1CC1	107.7
C-N	N#C[C](CCl)CC1CC1 + [NH2]	78.6
C-C	N#C[C](N)CC1CC1 + [CH2]Cl	72.1
C-Cl	[CH2]C(N)(C#N)CC1CC1 + [Cl]	85.1
C-C	N#C[C](N)CCl + [CH2]C1CC1	71.6
C-C	[CH2]C(N)(C#N)CCl + [CH]1CC1	101.1
N-H	N#CC([NH])(CCl)CC1CC1 + [H]	103.9
C-H	N#CC(N)([CH]Cl)CC1CC1 + [H]	99.4
C-H	N#CC(N)([CH]C1CC1)CCl + [H]	99.1
C-H	N#CC(N)(CCl)C[C]1CC1 + [H]	107.2
C-H	N#CC(N)(CCl)CC1[CH]C1 + [H]	109.1